## Conformers, computed (isolated molecules, atoms numbered as in the SMILES, hydrogens last, from a machine-learned potential, ±0.1 kcal/mol)

### N#C[C@@H]1C[C@H](COB(O)OCCO)C[C@@H]1OC(=O)c1ccccn1

conformer	shape	ΔE (kcal/mol)
1	C4-C5-C6-O7 -55°; C5-C6-O7-B8 179°; C6-O7-B8-O9 -178°; O7-B8-O9-H31 1°; O7-B8-O10-C11 -179°; hydrogen bond O9-H···N1 2.19 Å	0.00
2	C4-C5-C6-O7 59°; C5-C6-O7-B8 88°; C6-O7-B8-O9 2°; O7-B8-O9-H31 -179°; O7-B8-O10-C11 3°	3.91
3	C4-C5-C6-O7 -178°; C5-C6-O7-B8 -84°; C6-O7-B8-O9 -180°; O7-B8-O9-H31 0°; O7-B8-O10-C11 -177°	4.22
4	C4-C5-C6-O7 -177°; C5-C6-O7-B8 -165°; C6-O7-B8-O9 2°; O7-B8-O9-H31 -179°; O7-B8-O10-C11 3°	5.58
5	C4-C5-C6-O7 -175°; C5-C6-O7-B8 -126°; C6-O7-B8-O9 -159°; O7-B8-O9-H31 6°; O7-B8-O10-C11 31°	9.00

### N#C[C@@H]1C[C@@H](F)C[C@@H](CS(N)(=O)=O)C1

conformer	shape	ΔE (kcal/mol)
1	C7-C8-C9-S10 -162°; C8-C9-S10-N11 60°; C9-S10-N11-H24 -115°; C2 on C3 axial; F6 on C5 equatorial; C9 on C8 equatorial	0.00
2	C7-C8-C9-S10 -83°; C8-C9-S10-N11 -65°; C9-S10-N11-H24 -113°; C2 on C3 axial; F6 on C5 equatorial; C9 on C8 equatorial	0.72
3	C7-C8-C9-S10 -169°; C8-C9-S10-N11 173°; C9-S10-N11-H24 -114°; C2 on C3 axial; F6 on C5 equatorial; C9 on C8 equatorial	0.81
4	C7-C8-C9-S10 67°; C8-C9-S10-N11 -179°; C9-S10-N11-H24 116°; C2 on C3 axial; F6 on C5 equatorial; C9 on C8 equatorial	1.06
5	C7-C8-C9-S10 -65°; C8-C9-S10-N11 81°; C9-S10-N11-H24 115°; C2 on C3 axial; F6 on C5 equatorial; C9 on C8 equatorial	1.75

### N#C[C@@H]1C[C@@H](F)C[C@H](CS(N)(=O)=O)C1

conformer	shape	ΔE (kcal/mol)
1	C7-C8-C9-S10 77°; C8-C9-S10-N11 62°; C9-S10-N11-H24 114°; C2 on C3 equatorial; F6 on C5 axial; C9 on C8 equatorial	0.00
2	C7-C8-C9-S10 68°; C8-C9-S10-N11 172°; C9-S10-N11-H24 120°; C2 on C3 equatorial; F6 on C5 axial; C9 on C8 equatorial	0.15
3	C7-C8-C9-S10 155°; C8-C9-S10-N11 -66°; C9-S10-N11-H24 122°; C2 on C3 equatorial; F6 on C5 axial; C9 on C8 equatorial	0.20
4	C7-C8-C9-S10 167°; C8-C9-S10-N11 -173°; C9-S10-N11-H24 114°; C2 on C3 equatorial; F6 on C5 axial; C9 on C8 equatorial	0.25
5	C7-C8-C9-S10 -62°; C8-C9-S10-N11 -178°; C9-S10-N11-H24 117°; C2 on C3 equatorial; F6 on C5 axial; C9 on C8 equatorial	0.66

### N#C[C@@H]1C[C@H](F)C[C@@H](CS(N)(=O)=O)C1

conformer	shape	ΔE (kcal/mol)
1	C7-C8-C9-S10 -163°; C8-C9-S10-N11 58°; C9-S10-N11-H24 120°; C2 on C3 axial; F6 on C5 axial; C9 on C8 equatorial	0.00
2	C7-C8-C9-S10 65°; C8-C9-S10-N11 -179°; C9-S10-N11-H24 116°; C2 on C3 axial; F6 on C5 axial; C9 on C8 equatorial	0.45
3	C7-C8-C9-S10 -178°; C8-C9-S10-N11 168°; C9-S10-N11-H24 121°; C2 on C3 equatorial; F6 on C5 equatorial; C9 on C8 axial	1.02
4	C7-C8-C9-S10 -67°; C8-C9-S10-N11 -170°; C9-S10-N11-H24 112°; C2 on C3 equatorial; F6 on C5 equatorial; C9 on C8 axial	1.35
5	C7-C8-C9-S10 -64°; C8-C9-S10-N11 -171°; C9-S10-N11-H24 113°; C2 on C3 axial; F6 on C5 axial; C9 on C8 equatorial	1.37

### N#C[C@@H]1C[C@@H](N[C@@]2(SC(F)(F)F)C[C@@H](F)SN2)C[C@H](CCO)NN1

conformer	shape	ΔE (kcal/mol)
1	C4-C5-N6-C7 -136°; C5-N6-C7-S8 77°; N6-C7-S8-C9 -167°; C7-S8-C9-F10 -171°; C18-C19-C20-C21 162°	0.00
2	C4-C5-N6-C7 -72°; C5-N6-C7-S8 98°; N6-C7-S8-C9 -176°; C7-S8-C9-F10 62°; C18-C19-C20-C21 -170°	2.38
3	C4-C5-N6-C7 -140°; C5-N6-C7-S8 80°; N6-C7-S8-C9 -70°; C7-S8-C9-F10 -46°; C18-C19-C20-C21 81°	5.05
4	C4-C5-N6-C7 -124°; C5-N6-C7-S8 -63°; N6-C7-S8-C9 121°; C7-S8-C9-F10 -51°; C18-C19-C20-C21 164°	5.66
5	C4-C5-N6-C7 -73°; C5-N6-C7-S8 -52°; N6-C7-S8-C9 168°; C7-S8-C9-F10 167°; C18-C19-C20-C21 -96°	9.92

### N#C[C@@H]1C[C@@H](N[C@]2(SC(F)(F)F)C[C@H](F)SN2)C[C@H](CCO)NN1

conformer	shape	ΔE (kcal/mol)
1	C4-C5-N6-C7 -93°; C5-N6-C7-S8 -52°; N6-C7-S8-C9 -78°; C7-S8-C9-F10 161°; C18-C19-C20-C21 56°	0.00
2	C4-C5-N6-C7 -83°; C5-N6-C7-S8 -60°; N6-C7-S8-C9 -59°; C7-S8-C9-F10 72°; C18-C19-C20-C21 156°; hydrogen bond N23-H···O22 2.19 Å	0.18
3	C4-C5-N6-C7 -84°; C5-N6-C7-S8 -74°; N6-C7-S8-C9 -45°; C7-S8-C9-F10 79°; C18-C19-C20-C21 163°	0.66
4	C4-C5-N6-C7 -168°; C5-N6-C7-S8 160°; N6-C7-S8-C9 51°; C7-S8-C9-F10 165°; C18-C19-C20-C21 163°	3.06
5	C4-C5-N6-C7 -169°; C5-N6-C7-S8 159°; N6-C7-S8-C9 -79°; C7-S8-C9-F10 -77°; C18-C19-C20-C21 -76°; hydrogen bond N23-H···O22 2.16 Å	3.82